Bond lengths and angles, computed (isolated molecules, atoms numbered as in the SMILES, hydrogens last)

C1CC[C@]23CCC[C@@H]2C[C@H]3C1:

bond: length (Å)
C1-C2: 1.561
C2-C3: 1.578
C3-C4: 1.526
C4-C5: 1.535
C5-C6: 1.582
C6-C7: 1.580
C7-C8: 1.514
C8-C9: 1.556
C9-C10: 1.575
C10-C11: 1.508
C11-C1: 1.565
C8-C4: 1.524
C10-C4: 1.560

angle: value (degrees)
C2-C1-C11: 116.1
C1-C2-C3: 116.3
C2-C3-C4: 103.4
C3-C4-C5: 106.7
C3-C4-C8: 130.7
C3-C4-C10: 101.7
C5-C4-C8: 97.3
C5-C4-C10: 136.9
C8-C4-C10: 87.8
C4-C5-C6: 99.1
C5-C6-C7: 108.8
C6-C7-C8: 97.0
C7-C8-C9: 148.3
C7-C8-C4: 104.4

C1CC[C@]23CCC[C@H]2CCO[C@H]3C1:

bond: length (Å)
C1-C2: 1.526
C2-C3: 1.528
C3-C4: 1.535
C4-C5: 1.538
C5-C6: 1.545
C6-C7: 1.547
C7-C8: 1.530
C8-C9: 1.531
C9-C10: 1.517
C10-O11: 1.417
O11-C12: 1.416
C12-C13: 1.514
C13-C1: 1.527
C8-C4: 1.540
C12-C4: 1.530

angle: value (degrees)
C2-C1-C13: 111.5
C1-C2-C3: 111.8
C2-C3-C4: 112.5
C3-C4-C5: 111.0
C3-C4-C8: 111.4
C3-C4-C12: 107.6
C5-C4-C8: 101.9
C5-C4-C12: 114.4
C8-C4-C12: 110.6
C4-C5-C6: 105.3
C5-C6-C7: 106.3
C6-C7-C8: 104.7
C7-C8-C9: 110.6
C7-C8-C4: 103.8

C1CC[C@]23CCC[C@H]2CCS[C@H]3C1:

bond: length (Å)
C1-C2: 1.524
C2-C3: 1.526
C3-C4: 1.541
C4-C5: 1.536
C5-C6: 1.543
C6-C7: 1.548
C7-C8: 1.535
C8-C9: 1.531
C9-C10: 1.518
C10-S11: 1.804
S11-C12: 1.809
C12-C13: 1.525
C13-C1: 1.525
C8-C4: 1.546
C12-C4: 1.536

angle: value (degrees)
C2-C1-C13: 111.2
C1-C2-C3: 111.5
C2-C3-C4: 113.3
C3-C4-C5: 110.4
C3-C4-C8: 109.1
C3-C4-C12: 106.4
C5-C4-C8: 101.9
C5-C4-C12: 115.3
C8-C4-C12: 113.7
C4-C5-C6: 105.0
C5-C6-C7: 106.3
C6-C7-C8: 105.1
C7-C8-C9: 109.0
C7-C8-C4: 103.3

C1CC[C@]23CCC[C@H]2CCS[C@@H]3C1:

bond: length (Å)
C1-C2: 1.524
C2-C3: 1.526
C3-C4: 1.528
C4-C5: 1.541
C5-C6: 1.537
C6-C7: 1.543
C7-C8: 1.537
C8-C9: 1.525
C9-C10: 1.520
C10-S11: 1.803
S11-C12: 1.822
C12-C13: 1.532
C13-C1: 1.526
C8-C4: 1.545
C12-C4: 1.543

angle: value (degrees)
C2-C1-C13: 110.9
C1-C2-C3: 110.6
C2-C3-C4: 112.5
C3-C4-C5: 112.0
C3-C4-C8: 112.1
C3-C4-C12: 110.4
C5-C4-C8: 100.2
C5-C4-C12: 109.6
C8-C4-C12: 112.1
C4-C5-C6: 105.8
C5-C6-C7: 105.4
C6-C7-C8: 105.7
C7-C8-C9: 114.2
C7-C8-C4: 105.0

C1CC[C@]23CCC[C@@H]2CCS[C@H]3C1:

bond: length (Å)
C1-C2: 1.531
C2-C3: 1.535
C3-C4: 1.539
C4-C5: 1.535
C5-C6: 1.556
C6-C7: 1.556
C7-C8: 1.519
C8-C9: 1.514
C9-C10: 1.553
C10-S11: 1.835
S11-C12: 1.809
C12-C13: 1.518
C13-C1: 1.532
C8-C4: 1.537
C12-C4: 1.535

angle: value (degrees)
C2-C1-C13: 113.0
C1-C2-C3: 113.9
C2-C3-C4: 110.5
C3-C4-C5: 109.0
C3-C4-C8: 116.0
C3-C4-C12: 104.4
C5-C4-C8: 97.9
C5-C4-C12: 120.1
C8-C4-C12: 110.0
C4-C5-C6: 102.9
C5-C6-C7: 106.5
C6-C7-C8: 101.2
C7-C8-C9: 125.0
C7-C8-C4: 103.3

C1CC[C@]23CCC[C@@H]2CCS[C@@H]3C1:

bond: length (Å)
C1-C2: 1.525
C2-C3: 1.529
C3-C4: 1.536
C4-C5: 1.539
C5-C6: 1.545
C6-C7: 1.547
C7-C8: 1.527
C8-C9: 1.516
C9-C10: 1.524
C10-S11: 1.809
S11-C12: 1.828
C12-C13: 1.528
C13-C1: 1.526
C8-C4: 1.540
C12-C4: 1.531

angle: value (degrees)
C2-C1-C13: 111.0
C1-C2-C3: 111.6
C2-C3-C4: 112.2
C3-C4-C5: 110.0
C3-C4-C8: 113.2
C3-C4-C12: 110.1
C5-C4-C8: 99.5
C5-C4-C12: 113.3
C8-C4-C12: 110.4
C4-C5-C6: 104.6
C5-C6-C7: 105.8
C6-C7-C8: 104.1
C7-C8-C9: 117.5
C7-C8-C4: 104.0